## Calculated weakest bonds (gas phase, 298.15 K, from a machine-learned potential, ±0.5 kcal/mol)

molecule	weakest bond	bond dissociation enthalpy (kcal/mol)
COOC(=O)COC(F)(F)F	O-O	37.9
O=C(CCF)OO[N+](=O)[O-]	N-O	28.7
CC(=O)OOC(=O)Cc1ccc([N+](=O)[O-])cc1	O-O	35.7